# Reaction enthalpies from bond strengths, computed (gas phase, 298.15 K, bond dissociation enthalpies in kJ/mol, machine-learned potential, ±2 kJ/mol)

COCC(N)(C#N)Cc1ccc(C)cc1 + methane, C → Cc1ccc(C)cc1 + COCC(C)(N)C#N
Broken: C-C in COCC(N)(C#N)Cc1ccc(C)cc1 443, C-H in methane, C 438
Formed: C-C in Cc1ccc(C)cc1 432, C-H in COCC(C)(N)C#N 434
ΔH = 881 - 866 = 15 kJ/mol

CC(C)(C)CC(=O)CC(=O)N=[N+]=[N-] + methane, C → CCC(C)(C)C + [N-]=[N+]=NC(=O)CC=O
Broken: C-C in CC(C)(C)CC(=O)CC(=O)N=[N+]=[N-] 355, C-H in methane, C 438
Formed: C-C in CCC(C)(C)C 373, C-H in [N-]=[N+]=NC(=O)CC=O 376
ΔH = 793 - 749 = 44 kJ/mol

CS(=O)C=CCBr + chloromethane, CCl → bromoethane, CCBr + CS(=O)C=CCl
Broken: C-C in CS(=O)C=CCBr 418, C-Cl in chloromethane, CCl 350
Formed: C-C in bromoethane, CCBr 378, C-Cl in CS(=O)C=CCl 391
ΔH = 768 - 769 = -1 kJ/mol